## Proton affinity by substituent (computed, isolated molecules, 298.15 K, ±0.02 eV)

substituent: molecule, product, proton affinity (eV)
- trifluoromethyl: FC(F)(F)COCBr, FC(F)(F)C[OH+]CBr, 7.365
- chloro: ClCOCBr, ClC[OH+]CBr, 7.405
- bromo: BrCOCBr, BrC[OH+]CBr, 7.414
- methylsulfonyl: CS(=O)(=O)COCBr, CS(=O)(=O)C[OH+]CBr, 7.660
- mercapto: SCOCBr, SC[OH+]CBr, 7.781
- hydroxy: OCOCBr, OC[OH+]CBr, 7.832
- propynyl: CC#CCOCBr, CC#CC[OH+]CBr, 8.002
- methoxy: COCOCBr, COC[OH+]CBr, 8.004
- isopropyl: CC(C)COCBr, CC(C)C[OH+]CBr, 8.042
- methoxycarbonyl: COC(=O)COCBr, COC(=O)C[OH+]CBr, 8.141
- phenyl: BrCOCc1ccccc1, BrC[OH+]Cc1ccccc1, 8.183
- benzyl: BrCOCCc1ccccc1, BrC[OH+]CCc1ccccc1, 8.306